**Reaction thermochemistry (calculated, gas phase, 298.15 K, machine-learned potential, ±0.7 kcal/mol)**

reaction: type; ΔH (kcal/mol)
C#Cc1cccc(C(=O)OCC(C)C)c1 + O[N+](=O)[O-] → C#Cc1cc(C(=O)OCC(C)C)cc([N+](=O)[O-])c1 + O: nitration of the aromatic ring with nitric acid; -28.8
CC(=O)Nc1ccc(-c2ccccc2)cc1 + O → CC(=O)O + Nc1ccc(-c2ccccc2)cc1: hydrolysis of the C(=O)-N bond; 1.4
O=Cc1ccncc1C1CC1 + O[N+](=O)[O-] → O=Cc1ccnc([N+](=O)[O-])c1C1CC1 + O: nitration of the aromatic ring with nitric acid; -26.4
CC#CC(O)CC(=O)CCF + CO → CC#CC(O)CC(O)(CCF)OC: addition of methanol to the carbonyl group; -9.7
CCOS(=O)(=O)O + ClCl → O=S(=O)(O)OCCCl + Cl: chlorination of a saturated carbon; -26.0
CC(C)(C)c1nnn[nH]1 + C → CC(C)C + Cc1nnn[nH]1: exchange of groups with methane; 4.3
NC(C(=O)O)c1ccccc1 + ClCl → NC(C(=O)O)c1ccc(Cl)cc1 + Cl: chlorination of the aromatic ring; -29.2
NNc1nc(C=O)ns1 + CN → CN=Cc1nsc(NN)n1 + O: imine formation with methylamine; -6.4
CCC1CN(OC(C)=O)CCO1 + ClCl → CCC1CN(OC(C)=O)CC(Cl)O1 + Cl: chlorination of a saturated carbon; -31.7
O=C(CC(F)(F)F)N=Cc1ccncc1 + ClCl → O=C(CC(F)(F)F)N=Cc1ccnc(Cl)c1 + Cl: chlorination of the aromatic ring; -29.9
CC(=O)NC=CO + Cl → CC(=O)NCC(O)Cl: addition of hydrogen chloride to the C=C bond; -13.8
NCCOCBr + C → CCOCBr + CN: exchange of groups with methane; 5.0